## Conformers, computed (isolated molecules, atoms numbered as in the SMILES, hydrogens last, ±0.1 kcal/mol)

### N#C/N=C\C=C/Oc1ccccc1

conformer: shape | relative energy (kcal/mol)
1: N3-C4-C5-C6 179°; C5-C6-O7-C8 163°; C6-O7-C8-C9 -38° | 0.00
2: N3-C4-C5-C6 38°; C5-C6-O7-C8 -178°; C6-O7-C8-C9 129° | 3.99

### N#C/N=C\C=C\Oc1ccccc1

1: N3-C4-C5-C6 -180°; C5-C6-O7-C8 0°; C6-O7-C8-C9 96° | 0.00
2: N3-C4-C5-C6 180°; C5-C6-O7-C8 168°; C6-O7-C8-C9 140° | 0.61
3: N3-C4-C5-C6 12°; C5-C6-O7-C8 172°; C6-O7-C8-C9 -30° | 1.89
4: N3-C4-C5-C6 0°; C5-C6-O7-C8 1°; C6-O7-C8-C9 -96° | 3.09

### C[C@@H](Cl)NC(=O)c1ccccc1

1: C1-C2-N4-C5 148°; C2-N4-C5-O6 -10°; N4-C5-C7-C8 154° | 0.00
2: C1-C2-N4-C5 -55°; C2-N4-C5-O6 9°; N4-C5-C7-C8 159° | 2.46
3: C1-C2-N4-C5 170°; C2-N4-C5-O6 146°; N4-C5-C7-C8 -41° | 2.99

### COCC/C(=N/O)c1ccncc1

1: C1-O2-C3-C4 177°; O2-C3-C4-C5 -58°; C3-C4-C5-N6 126°; C5-N6-O7-H21 -179°; C4-C5-C8-C9 121° | 0.00
2: C1-O2-C3-C4 -177°; O2-C3-C4-C5 65°; C3-C4-C5-N6 70°; C5-N6-O7-H21 177°; C4-C5-C8-C9 -134° | 0.31
3: C1-O2-C3-C4 -180°; O2-C3-C4-C5 175°; C3-C4-C5-N6 114°; C5-N6-O7-H21 -177°; C4-C5-C8-C9 -49° | 0.41
4: C1-O2-C3-C4 -68°; O2-C3-C4-C5 -50°; C3-C4-C5-N6 118°; C5-N6-O7-H21 -178°; C4-C5-C8-C9 114° | 0.49
5: C1-O2-C3-C4 -177°; O2-C3-C4-C5 68°; C3-C4-C5-N6 108°; C5-N6-O7-H21 -176°; C4-C5-C8-C9 -50° | 0.87

### COCC/C(=N\O)c1ccncc1

1: C1-O2-C3-C4 -176°; O2-C3-C4-C5 66°; C3-C4-C5-N6 78°; C5-N6-O7-H21 178°; C4-C5-C8-C9 -154° | 0.00
2: C1-O2-C3-C4 177°; O2-C3-C4-C5 177°; C3-C4-C5-N6 85°; C5-N6-O7-H21 179°; C4-C5-C8-C9 -168° | 0.89

### CSC[C@@H](CC(=O)OCNC(=O)c1cnsn1)n1nnc(Cl)n1

1: C1-S2-C3-C4 -96°; S2-C3-C4-C5 63°; C3-C4-C5-C6 173°; C4-C5-C6-O7 -144°; C5-C6-O8-C9 -174° | 0.00
2: C1-S2-C3-C4 -60°; S2-C3-C4-C5 -173°; C3-C4-C5-C6 -179°; C4-C5-C6-O7 -158°; C5-C6-O8-C9 -169° | 0.35
3: C1-S2-C3-C4 75°; S2-C3-C4-C5 70°; C3-C4-C5-C6 -173°; C4-C5-C6-O7 24°; C5-C6-O8-C9 -180° | 0.47
4: C1-S2-C3-C4 -85°; S2-C3-C4-C5 -58°; C3-C4-C5-C6 -66°; C4-C5-C6-O7 151°; C5-C6-O8-C9 -177° | 2.75
5: C1-S2-C3-C4 -84°; S2-C3-C4-C5 -56°; C3-C4-C5-C6 -69°; C4-C5-C6-O7 -10°; C5-C6-O8-C9 177° | 3.06